Distorted molecules: computed positions (Å) and forces (eV/Å, ±0.009); atoms in the order of the SMILES, hydrogens last

C=C(C)CO/C=C\C=O

Energy above the relaxed shape: 0.360 eV

atom x y z Fx Fy Fz
C1 -1.502 1.453 1.589 0.007 -0.034 -0.002
C2 -0.381 0.763 1.372 -0.124 0.070 -0.078
C3 0.972 1.396 1.272 -3.606 2.236 -4.158
C4 -0.429 -0.728 1.212 0.038 0.009 0.017
O5 0.178 -1.149 -0.017 0.015 -0.011 -0.005
C6 -0.506 -0.803 -1.123 -0.033 0.006 -0.009
C7 -0.007 -0.945 -2.361 -0.023 0.013 -0.005
C8 1.337 -1.446 -2.631 -0.020 0.007 -0.004
O9 1.790 -1.565 -3.752 0.011 -0.008 -0.013
H10 -2.463 0.959 1.644 -0.006 -0.001 0.008
H11 -1.484 2.524 1.728 -0.001 0.006 -0.003
H12 1.425 1.183 0.304 -0.074 0.055 -0.082
H13 0.911 2.474 1.401 -0.060 0.017 -0.082
H14 1.562 1.039 1.942 3.849 -2.337 4.390
H15 0.158 -1.221 1.985 -0.008 -0.009 -0.007
H16 -1.456 -1.094 1.257 -0.016 -0.008 0.009
H17 -1.502 -0.405 -0.957 0.022 -0.002 -0.002
H18 -0.624 -0.672 -3.205 0.021 -0.011 0.013
H19 1.940 -1.714 -1.751 0.009 0.002 0.013

C=C/C=C/COO

Energy above the relaxed shape: 1.666 eV

atom x y z Fx Fy Fz
C1 -1.017 -2.416 1.258 -2.663 -4.078 4.068
C2 -0.050 -1.782 0.726 -1.090 3.123 -1.896
C3 -0.409 -0.586 0.062 5.617 3.879 -3.540
C4 0.678 0.142 -0.698 -9.105 -0.182 2.196
C5 0.254 1.482 -1.346 3.303 -1.152 -1.573
O6 1.023 2.478 -0.718 0.786 1.152 -0.480
O7 0.437 2.825 0.534 0.680 -1.703 1.680
H8 -2.047 -2.080 1.450 0.639 0.098 -0.731
H9 -0.756 -3.326 1.823 -0.441 0.221 -0.368
H10 0.926 -2.054 0.691 2.579 -1.139 0.021
H11 -1.386 -0.140 0.104 -0.221 -0.077 0.060
H12 1.587 -0.296 -0.772 2.785 -0.856 -0.386
H13 -0.751 1.807 -1.372 -1.316 -0.465 0.429
H14 0.632 1.568 -2.444 -0.524 -0.326 1.731
H15 0.872 2.132 1.143 -1.029 1.506 -1.209